Calculated bond dissociation enthalpies of Cc1c[nH]c(N)n1 (isolated molecules, 298.15 K, from a machine-learned potential, ±0.4 kcal/mol):

bond: radicals formed | bond dissociation enthalpy (kcal/mol)
C-C: methyl radical ([CH3]) + Nc1n[c]c[nH]1 | 109.8
C-N: Cc1c[nH][c]n1 + amino radical ([NH2]) | 109.7
C-H: [CH2]c1c[nH]c(N)n1 + hydrogen atom ([H]) | 89.7
C-H: Cc1[c][nH]c(N)n1 + hydrogen atom ([H]) | 119.8
N-H: CC1=C[N]C(N)=N1 + hydrogen atom ([H]) | 78.8
N-H: Cc1c[nH]c([NH])n1 + hydrogen atom ([H]) | 82.9